# Effects of one substituent, calculated (gas phase, 298.15 K, ±2 kJ/mol)

## Bond dissociation enthalpy

{"substituent": "phenyl", "molecule": "O=C(O)COCc1ccccc1", "product": "[O]CC(=O)O + [CH2]c1ccccc1", "bond_dissociation_enthalpy_kj_per_mol": 311.4}
{"substituent": "ethynyl", "molecule": "C#CCOCC(=O)O", "product": "C#C[CH2] + [O]CC(=O)O", "bond_dissociation_enthalpy_kj_per_mol": 307.6}
{"substituent": "propargyl", "molecule": "C#CCCOCC(=O)O", "product": "C#CC[CH2] + [O]CC(=O)O", "bond_dissociation_enthalpy_kj_per_mol": 367.6}
{"substituent": "hydroxymethyl", "molecule": "O=C(O)COCCO", "product": "[O]CC(=O)O + [CH2]CO", "bond_dissociation_enthalpy_kj_per_mol": 370.6}
{"substituent": "aminomethyl", "molecule": "NCCOCC(=O)O", "product": "[CH2]CN + [O]CC(=O)O", "bond_dissociation_enthalpy_kj_per_mol": 377.2}
{"substituent": "amino", "molecule": "NCOCC(=O)O", "product": "[CH2]N + [O]CC(=O)O", "bond_dissociation_enthalpy_kj_per_mol": 356.6}
{"substituent": "cyano", "molecule": "N#CCOCC(=O)O", "product": "[CH2]C#N + [O]CC(=O)O", "bond_dissociation_enthalpy_kj_per_mol": 319.5}
{"substituent": "carbamoyl", "molecule": "NC(=O)COCC(=O)O", "product": "[CH2]C(N)=O + [O]CC(=O)O", "bond_dissociation_enthalpy_kj_per_mol": 351.3}

{"substituent": "methyl", "molecule": "C=CCC(C)CN", "product": "C=CCC(C)C[NH] + [H]", "bond_dissociation_enthalpy_kj_per_mol": 414.7}
{"substituent": "isopropenyl", "molecule": "C=CCC(CN)C(=C)C", "product": "C=CCC(C[NH])C(=C)C + [H]", "bond_dissociation_enthalpy_kj_per_mol": 419.5}
{"substituent": "hydroxy", "molecule": "C=CCC(O)CN", "product": "C=CCC(O)C[NH] + [H]", "bond_dissociation_enthalpy_kj_per_mol": 419.2}
{"substituent": "H", "molecule": "C=CCCCN", "product": "C=CCCC[NH] + [H]", "bond_dissociation_enthalpy_kj_per_mol": 414.7}
{"substituent": "methoxy", "molecule": "C=CCC(CN)OC", "product": "C=CCC(C[NH])OC + [H]", "bond_dissociation_enthalpy_kj_per_mol": 419.6}
{"substituent": "acetamido", "molecule": "C=CCC(CN)NC(C)=O", "product": "C=CCC(C[NH])NC(C)=O + [H]", "bond_dissociation_enthalpy_kj_per_mol": 418.6}

## Deprotonation enthalpy

{"substituent": "chloro", "molecule": "CC(=O)Nc1nc(Cl)c[nH]1", "product": "CC(=O)Nc1nc(Cl)c[n-]1", "deprotonation_enthalpy_kj_per_mol": 1402.2}
{"substituent": "cyclopropyl", "molecule": "CC(=O)Nc1nc(C2CC2)c[nH]1", "product": "CC(=O)Nc1nc(C2CC2)c[n-]1", "deprotonation_enthalpy_kj_per_mol": 1434.7}
{"substituent": "methoxy", "molecule": "COc1c[nH]c(NC(C)=O)n1", "product": "COc1c[n-]c(NC(C)=O)n1", "deprotonation_enthalpy_kj_per_mol": 1433.0}
{"substituent": "methylsulfonyl", "molecule": "CC(=O)Nc1nc(S(C)(=O)=O)c[nH]1", "product": "CC(=O)Nc1nc(S(C)(=O)=O)c[n-]1", "deprotonation_enthalpy_kj_per_mol": 1364.5}
{"substituent": "carbamoyl", "molecule": "CC(=O)Nc1nc(C(N)=O)c[nH]1", "product": "CC(=O)Nc1nc(C(N)=O)c[n-]1", "deprotonation_enthalpy_kj_per_mol": 1392.6}
{"substituent": "hydroxy", "molecule": "CC(=O)Nc1nc(O)c[nH]1", "product": "CC(=O)Nc1nc(O)c[n-]1", "deprotonation_enthalpy_kj_per_mol": 1431.5}
{"substituent": "ethynyl", "molecule": "C#Cc1c[nH]c(NC(C)=O)n1", "product": "C#Cc1c[n-]c(NC(C)=O)n1", "deprotonation_enthalpy_kj_per_mol": 1402.5}
{"substituent": "amino", "molecule": "CC(=O)Nc1nc(N)c[nH]1", "product": "CC(=O)Nc1nc(N)c[n-]1", "deprotonation_enthalpy_kj_per_mol": 1440.8}